Bond dissociation enthalpies (calculated, isolated molecules, 298.15 K, machine-learned potential, ±2 kJ/mol):

**NS(=O)(=O)c1ccc2ccsc2c1Cc1ccc[nH]1**

| bond | radicals formed | bond dissociation enthalpy (kJ/mol) |
| --- | --- | --- |
| N-S | [NH2] (amino radical) + O=[S](=O)c1ccc2ccsc2c1Cc1ccc[nH]1 | 326.6 |
| C-H | NS(=O)(=O)c1ccc2ccsc2c1[CH]c1ccc[nH]1 + [H] (hydrogen atom) | 355.1 |
| C-S | N[S](=O)=O + [c]1ccc2ccsc2c1Cc1ccc[nH]1 | 368.8 |
| C-C | NS(=O)(=O)c1[c]c2sccc2cc1 + [CH2]c1ccc[nH]1 | 400.3 |
| N-H | NS(=O)(=O)c1ccc2ccsc2c1CC1=CC=C[N]1 + [H] (hydrogen atom) | 400.8 |
| C-C | [CH2]c1c(S(N)(=O)=O)ccc2ccsc12 + [c]1ccc[nH]1 | 433.3 |
| N-H | [NH]S(=O)(=O)c1ccc2ccsc2c1Cc1ccc[nH]1 + [H] (hydrogen atom) | 449.5 |
| C-H | NS(=O)(=O)c1c[c]c2ccsc2c1Cc1ccc[nH]1 + [H] (hydrogen atom) | 475.2 |
| C-H | NS(=O)(=O)c1[c]cc2ccsc2c1Cc1ccc[nH]1 + [H] (hydrogen atom) | 479.0 |
| C-H | NS(=O)(=O)c1ccc2[c]csc2c1Cc1ccc[nH]1 + [H] (hydrogen atom) | 485.5 |
| C-H | NS(=O)(=O)c1ccc2c[c]sc2c1Cc1ccc[nH]1 + [H] (hydrogen atom) | 489.9 |
| C-H | NS(=O)(=O)c1ccc2ccsc2c1Cc1c[c]c[nH]1 + [H] (hydrogen atom) | 499.3 |
| C-H | NS(=O)(=O)c1ccc2ccsc2c1Cc1[c]cc[nH]1 + [H] (hydrogen atom) | 500.5 |
| C-H | NS(=O)(=O)c1ccc2ccsc2c1Cc1cc[c][nH]1 + [H] (hydrogen atom) | 502.6 |

**NS(=O)(=O)c1ccc[nH]1**

| bond | radicals formed | bond dissociation enthalpy (kJ/mol) |
| --- | --- | --- |
| N-S | [NH2] (amino radical) + O=[S](=O)c1ccc[nH]1 | 320.2 |
| C-S | N[S](=O)=O + [c]1ccc[nH]1 | 386.1 |
| N-H | NS(=O)(=O)C1=CC=C[N]1 + [H] (hydrogen atom) | 404.9 |
| N-H | [NH]S(=O)(=O)c1ccc[nH]1 + [H] (hydrogen atom) | 442.9 |
| C-H | NS(=O)(=O)c1c[c]c[nH]1 + [H] (hydrogen atom) | 501.0 |
| C-H | NS(=O)(=O)c1cc[c][nH]1 + [H] (hydrogen atom) | 502.5 |
| C-H | NS(=O)(=O)c1[c]cc[nH]1 + [H] (hydrogen atom) | 504.2 |